Geometry (computed, isolated molecules, Å, at the energy minimum)

19
C8H7N3O
H 1.14 0.31 -2.30
C -0.85 -0.63 0.87
C -1.02 -1.35 -0.30
C -0.53 -1.79 -2.73
C 0.04 0.44 0.90
H 1.46 1.60 -0.23
H -1.72 -2.18 -0.32
H -1.40 -0.88 1.76
H -0.81 -2.82 -2.53
C 0.76 0.78 -0.25
C 0.20 1.18 2.17
C 0.58 0.05 -1.42
N 1.26 2.85 3.16
H -1.34 -1.35 -3.32
O -0.41 0.93 3.18
N 1.43 3.45 4.10
N 1.15 2.24 2.08
C -0.32 -1.02 -1.46
H 0.36 -1.79 -3.35
SMILES: Cc1ccc(C(=O)N=[N+]=[N-])cc1